Geometry, computed (isolated molecules, Å, at the energy minimum):

O=C1OC[C@@H](c2ccc(C(F)(F)F)cc2)[C@H]1[SiH3], C11H11F3O2Si

Rotational constants (GHz): 0.897, 0.211, 0.203

28
O=C1OC[C@@H](c2ccc(C(F)(F)F)cc2)[C@H]1[SiH3]
O 1.94 0.78 2.47
C -1.92 0.07 -1.49
H -1.01 -0.61 2.31
Si 1.15 -2.50 0.41
H 0.33 0.71 3.75
H 0.93 -1.88 2.76
F -0.39 1.61 -4.33
C -0.47 0.23 0.44
C -1.47 1.39 -3.57
O 3.39 -0.77 1.79
C -1.60 -0.29 -0.19
C 0.52 0.87 2.69
C -0.11 -0.23 1.83
C 2.26 -0.45 2.01
F -2.17 2.54 -3.55
H 1.55 -1.81 -0.82
H 1.23 1.54 0.19
H 2.13 -3.54 0.77
H 0.21 1.87 2.41
H 0.66 2.17 -2.11
C -1.11 0.96 -2.18
C 0.03 1.49 -1.57
C 0.34 1.12 -0.27
F -2.23 0.49 -4.20
H -0.18 -3.13 0.22
C 1.01 -1.29 1.85
H -2.80 -0.34 -1.97
H -2.23 -0.98 0.35

O=C1OC[C@@H](c2ccc(Cl)cc2)[C@@H]1C(F)(F)F, C11H8ClF3O2

Rotational constants (GHz): 0.897, 0.214, 0.192

25
O=C1OC[C@@H](c2ccc(Cl)cc2)[C@@H]1C(F)(F)F
H 3.85 -0.16 1.26
C 2.91 0.31 1.04
C 1.43 2.21 1.28
C 0.72 0.28 -0.00
H -0.47 2.05 0.32
C 2.64 1.58 1.54
H -0.10 0.17 -2.94
O -3.75 -1.17 -1.35
C 0.47 1.55 0.51
F -2.85 -2.14 1.28
C -2.64 -0.74 -1.34
F -0.73 -1.96 1.58
H -0.82 1.40 -1.88
F -1.49 -3.05 -0.12
Cl 3.83 2.39 2.50
O -2.05 -0.16 -2.41
H 1.23 3.19 1.68
C 1.94 -0.33 0.27
C -0.31 -0.44 -0.84
C -1.66 -0.71 -0.17
H -1.94 0.11 0.50
H 2.14 -1.32 -0.11
H 0.10 -1.40 -1.16
C -1.70 -1.98 0.65
C -0.75 0.33 -2.08

O=C1OC[C@@H](c2ccc(Cl)cc2)[C@H]1C(F)(F)F, C11H8ClF3O2

Rotational constants (GHz): 0.755, 0.266, 0.238

25
O=C1OC[C@@H](c2ccc(Cl)cc2)[C@H]1C(F)(F)F
H -1.99 1.35 -1.71
C 1.78 -2.14 1.62
C -1.21 2.26 0.03
H 1.69 1.86 -1.07
F -2.04 -0.31 1.08
O 0.01 2.74 -0.30
H 1.31 -3.69 0.21
C -0.06 0.54 -1.19
Cl 2.52 -3.23 2.74
C -1.47 1.01 -0.81
H 2.14 -0.42 2.85
C -2.41 0.02 -0.16
H 0.25 -2.13 -1.39
C 0.63 1.90 -1.29
C 0.60 -0.38 -0.19
C 1.73 -0.79 1.92
C 1.13 0.09 1.01
H 1.09 1.14 1.26
O -1.92 2.77 0.84
H -0.08 0.05 -2.16
F -2.44 -1.11 -0.88
C 0.67 -1.75 -0.46
C 1.26 -2.63 0.43
F -3.65 0.49 -0.11
H 0.47 2.36 -2.27

O=C1OC[C@@H](c2ccc(Cl)cc2)[C@@H]1[C@@H]1CO1, C12H11ClO3

Rotational constants (GHz): 1.059, 0.238, 0.214

27
O=C1OC[C@@H](c2ccc(Cl)cc2)[C@@H]1[C@@H]1CO1
H -2.03 0.81 0.48
C -0.37 -1.54 -2.61
H -0.00 0.43 -1.97
C 0.58 0.01 0.66
C 0.67 0.90 2.92
O 0.56 -2.41 -2.14
C -2.03 -0.01 -1.57
H 1.88 0.99 -0.75
C 0.16 -0.01 1.99
O -2.88 -0.76 -0.69
C 1.61 1.83 2.51
H 2.78 2.60 0.89
H 1.23 -2.81 -0.25
C -2.63 0.63 -0.40
C 1.07 -1.94 -0.88
O -0.90 -1.68 -3.67
H -0.57 -0.74 2.31
Cl 2.24 2.97 3.65
H 0.34 0.88 3.95
C 0.02 -0.98 -0.32
H 2.02 -1.44 -1.05
C -0.58 -0.42 -1.61
H -3.49 1.28 -0.53
H -2.47 0.17 -2.54
C 1.53 0.96 0.28
C 2.05 1.87 1.19
H -0.76 -1.57 0.17

O=C1OC[C@@H](c2ccc(Cl)cc2)[C@H]1[C@@H]1CO1, C12H11ClO3

Rotational constants (GHz): 1.233, 0.235, 0.217

27
O=C1OC[C@@H](c2ccc(Cl)cc2)[C@H]1[C@@H]1CO1
C 0.89 0.22 1.65
C -1.11 0.54 0.09
H -1.48 -3.42 -2.33
C -0.56 -0.49 -0.85
H 0.14 2.16 -0.67
Cl 1.03 -3.69 -3.62
C 1.23 -1.39 -2.23
C -0.87 -2.58 -2.06
C 0.42 -2.47 -2.56
O 1.80 1.22 1.19
H 1.41 1.66 3.24
O -0.87 2.42 3.08
H -1.59 2.35 -1.06
C -0.58 0.55 1.54
C -0.88 1.99 -0.32
H 2.68 0.36 2.92
H -2.35 -1.67 -0.81
H 2.23 -1.31 -2.63
C 1.79 0.89 2.59
H 1.38 0.42 -1.10
C -1.34 -1.59 -1.21
H -2.19 0.39 0.16
C -0.85 1.99 1.97
H -1.13 -0.12 2.19
C 0.74 -0.41 -1.37
H 1.15 -0.79 1.34
O -1.07 2.76 0.88

O=C1OC[C@@H](c2ccc(Cl)cc2)[C@H]1[C@H]1CO1, C12H11ClO3

Rotational constants (GHz): 0.809, 0.289, 0.252

27
O=C1OC[C@@H](c2ccc(Cl)cc2)[C@H]1[C@H]1CO1
H -2.60 -2.18 0.16
C 0.57 -0.85 -0.13
C 2.06 -0.58 -2.02
C 2.95 -0.57 0.22
C -1.17 2.62 1.78
C -0.68 1.56 0.91
H 0.09 1.80 0.19
H -1.34 -2.48 -1.06
H 3.80 -0.50 0.89
H -2.31 0.29 1.36
C -0.81 -0.98 0.46
O -2.64 1.49 -1.28
H -2.17 2.56 2.19
H -0.75 3.62 1.69
C -1.54 0.37 0.59
Cl 4.73 -0.26 -1.78
C 1.67 -0.75 0.72
H -0.05 -0.82 -2.20
C 3.13 -0.49 -1.15
C 0.78 -0.76 -1.51
C -1.81 -1.73 -0.43
H 1.51 -0.80 1.79
C -2.25 0.50 -0.74
H -0.73 -1.46 1.44
O -2.39 -0.73 -1.29
H 2.22 -0.51 -3.09
O -0.25 1.63 2.27